Computed tautomeric equilibria (isolated molecules, 298.15 K, ±0.6 kcal/mol)

tautomer A: tautomer B | ΔH (A to B) (kcal/mol) | ΔG (A to B) (kcal/mol)
NC(=O)C1CCCC(C(F)(F)F)O1: N=C(O)C1CCCC(C(F)(F)F)O1 | 12.9 | 13.2
NC(=O)C1CCCC(C(F)(F)F)O1: NC(O)=C1CCCC(C(F)(F)F)O1 | 24.9 | 24.7
CC(=O)CNC(=O)Cc1ccccc1: CC(=O)CN=C(O)Cc1ccccc1 | 13.9 | 14.9
CC(=O)CNC(=O)Cc1ccccc1: CC(O)=CN=C(O)Cc1ccccc1 | 17.3 | 18.4
CC(=O)CNC(=O)Cc1ccccc1: CC(O)=CNC(=O)Cc1ccccc1 | 9.6 | 9.7
CC(=O)CNC(=O)Cc1ccccc1: CC(O)=CNC(O)=Cc1ccccc1 | 28.1 | 29.0
OC(=CF)COc1ccccc1: OC(=COc1ccccc1)CF | -2.6 | -2.8
OC(=CF)COc1ccccc1: O=C(CF)COc1ccccc1 | -7.8 | -7.8